**Computed bonds broken and formed (isolated molecules, 298.15 K, bond dissociation enthalpies in kJ/mol, from a machine-learned potential, ±2 kJ/mol)**

O=C(O)C1CCN(CO)C1 + methane (C) -> CC1CCN(CO)C1 + formic acid (O=CO)
Broken: C-C in O=C(O)C1CCN(CO)C1 377.5, C-H in methane (C) 438.0
Formed: C-C in CC1CCN(CO)C1 364.8, C-H in formic acid (O=CO) 411.6
ΔH = 815.5 - 776.4 = 39.1 kJ/mol

O=C(O)C1CCN(c2ccccc2)C1 + bromine (BrBr) -> BrC1CCN(c2ccccc2)C1 + O=C(O)Br
Broken: C-C in O=C(O)C1CCN(c2ccccc2)C1 376.5, Br-Br in bromine (BrBr) 192.5
Formed: C-Br in BrC1CCN(c2ccccc2)C1 290.6, C-Br in O=C(O)Br 287.7
ΔH = 569.0 - 578.3 = -9.3 kJ/mol

O=C(O)N1CCC(CO)C1 + water (O) -> OCO + O=C(O)N1CCCC1
Broken: C-C in O=C(O)N1CCC(CO)C1 358.2, O-H in water (O) 496.4
Formed: C-O in OCO 412.8, C-H in O=C(O)N1CCCC1 414.3
ΔH = 854.6 - 827.1 = 27.5 kJ/mol